**Conformers, computed (isolated molecules, atoms numbered as in the SMILES, hydrogens last, machine-learned potential, ±0.1 kcal/mol)**

**CN(C)[C@H]1CO[C@H](C#N)C1**

conformer: shape | energy above the lowest (kcal/mol)
- 1: C1-N2-C4-C5 64° | 0.00
- 2: C1-N2-C4-C5 -60° | 0.56
- 3: C1-N2-C4-C5 76° | 0.81
- 4: C1-N2-C4-C5 174° | 1.75

**CN(C)[C@H]1CO[C@@H](C#N)C1**

- 1: C1-N2-C4-C5 179° | 0.00
- 2: C1-N2-C4-C5 -60° | 1.15
- 3: C1-N2-C4-C5 75° | 1.43
- 4: C1-N2-C4-C5 175° | 2.10
- 5: C1-N2-C4-C5 -72° | 2.38

**O=C(S)CCC(=O)c1ccc([N+](=O)[O-])cc1**

- 1: O1-C2-S3-H17 2°; O1-C2-C4-C5 17°; C2-C4-C5-C6 68°; C4-C5-C6-O7 7°; C5-C6-C8-C9 -3° | 0.00
- 2: O1-C2-S3-H17 0°; O1-C2-C4-C5 0°; C2-C4-C5-C6 -180°; C4-C5-C6-O7 0°; C5-C6-C8-C9 179° | 0.63
- 3: O1-C2-S3-H17 0°; O1-C2-C4-C5 -1°; C2-C4-C5-C6 -68°; C4-C5-C6-O7 -41°; C5-C6-C8-C9 151° | 0.73
- 4: O1-C2-S3-H17 -180°; O1-C2-C4-C5 0°; C2-C4-C5-C6 180°; C4-C5-C6-O7 0°; C5-C6-C8-C9 -180° | 1.28
- 5: O1-C2-S3-H17 -179°; O1-C2-C4-C5 1°; C2-C4-C5-C6 69°; C4-C5-C6-O7 42°; C5-C6-C8-C9 -150° | 1.46

**CO[C@H]1CCS[C@H]2CCCC[C@H]2C1**

- 1: C1-O2-C3-C4 158°; S6 on C7 axial; C13 on C12 equatorial | 0.00
- 2: C1-O2-C3-C4 80°; S6 on C7 axial; C13 on C12 equatorial | 0.34
- 3: C1-O2-C3-C4 -62°; S6 on C7 axial; C13 on C12 equatorial | 1.63
- 4: C1-O2-C3-C4 159° | 3.91
- 5: C1-O2-C3-C4 -62° | 5.49